Relaxed molecules, calculated positions (Å). Atoms in the order of the SMILES, hydrogens last

19
C5H6N2O6
C -2.668 -0.896 -1.889
O -1.519 -0.772 -1.037
C -1.581 -1.498 0.072
O -2.486 -2.230 0.382
C -0.392 -1.330 0.952
N 0.510 -0.492 0.630
O 1.522 -0.492 1.601
C 2.465 0.472 1.370
O 3.398 0.547 2.107
C 2.290 1.348 0.149
N 1.055 2.184 0.231
O 0.640 2.646 -0.814
O 0.585 2.375 1.340
H -2.804 -1.933 -2.184
H -2.456 -0.271 -2.748
H -3.556 -0.550 -1.368
H -0.352 -1.925 1.856
H 3.126 2.039 0.120
H 2.224 0.778 -0.771

SMILES: COC(=O)/C=N/OC(=O)C[N+](=O)[O-]

19
C3H9O5PS
C 1.331 0.603 -1.707
S 0.561 1.699 -0.494
C -1.143 1.066 -0.489
O -1.755 1.163 -1.751
C -1.277 -0.391 -0.087
O -0.892 -0.565 1.273
P 0.548 -1.117 1.644
O 1.188 -1.829 0.542
O 0.301 -1.957 2.950
O 1.305 0.105 2.270
H 1.516 -0.379 -1.281
H 2.273 1.071 -1.983
H 0.693 0.539 -2.585
H -1.642 1.688 0.260
H -1.670 2.070 -2.056
H -0.687 -1.033 -0.738
H -2.326 -0.668 -0.161
H 0.356 -2.898 2.763
H 1.320 0.836 1.631

SMILES: CS[C@@H](O)COP(=O)(O)O

30
C15H14O
C -2.846 -5.462 -3.300
C -1.857 -5.314 -2.622
C -0.687 -5.169 -1.829
C -0.304 -3.997 -1.282
C 0.888 -3.868 -0.480
C 1.331 -2.729 0.103
C 0.701 -1.433 0.043
C 1.221 -0.355 0.664
C 0.673 0.996 0.683
C -0.516 1.356 0.026
C -0.997 2.648 0.077
C -0.305 3.632 0.792
O -0.865 4.869 0.781
C -0.191 5.882 1.501
C 0.874 3.303 1.450
C 1.346 1.993 1.388
H -3.716 -5.583 -3.896
H -0.088 -6.057 -1.669
H -0.920 -3.124 -1.456
H 1.469 -4.771 -0.341
H 2.248 -2.783 0.680
H -0.220 -1.336 -0.518
H 2.146 -0.489 1.217
H -1.072 0.617 -0.533
H -1.911 2.924 -0.428
H 0.812 6.047 1.104
H -0.126 5.635 2.561
H -0.782 6.783 1.375
H 1.428 4.040 2.009
H 2.265 1.744 1.903

SMILES: C#C/C=C/C=C\C=C\c1ccc(OC)cc1

26
C10H14O2
C 4.420 -2.439 -1.189
C 3.664 -1.741 -1.818
C 2.726 -0.900 -2.565
C 1.532 -0.499 -1.743
C 1.261 0.786 -1.508
O 0.230 1.303 -0.799
C -0.669 0.364 -0.247
C -1.755 1.070 0.503
C -1.813 2.392 0.643
C -2.798 0.156 1.083
O -2.247 -0.870 1.888
C -1.687 -0.366 3.083
H 5.092 -3.051 -0.641
H 3.247 -0.009 -2.918
H 2.406 -1.449 -3.453
H 0.916 -1.294 -1.346
H 1.890 1.578 -1.894
H -0.137 -0.318 0.423
H -1.108 -0.246 -1.046
H -1.075 3.039 0.193
H -2.617 2.847 1.207
H -3.524 0.744 1.655
H -3.329 -0.363 0.283
H -0.857 0.316 2.885
H -2.441 0.167 3.671
H -1.326 -1.219 3.649

SMILES: C#CC/C=C/OCC(=C)COC

22
C10H7ClF3N
N -4.036 -1.644 2.879
C -3.103 -1.199 2.356
C -1.948 -0.649 1.707
C -2.040 0.573 1.045
C -0.918 1.097 0.417
C 0.291 0.411 0.442
C 1.476 0.978 -0.290
Cl 2.867 1.167 0.831
C 1.956 0.132 -1.465
C 0.949 0.040 -2.586
F 1.499 -0.532 -3.660
F 0.513 1.253 -2.957
F -0.126 -0.681 -2.259
C 0.378 -0.808 1.114
C -0.733 -1.341 1.744
H -2.981 1.102 1.023
H -0.990 2.042 -0.104
H 1.244 1.982 -0.633
H 2.190 -0.880 -1.141
H 2.857 0.577 -1.883
H 1.322 -1.334 1.157
H -0.671 -2.285 2.266

SMILES: N#Cc1ccc([C@@H](Cl)CC(F)(F)F)cc1

17
C4H6BF2NO3
N -3.131 -1.286 -0.573
C -2.131 -0.732 -0.408
C -0.863 -0.010 -0.163
O -1.087 1.060 0.741
C 0.180 -0.940 0.444
B 1.536 -0.252 0.908
O 1.623 1.036 1.334
O 2.652 -1.023 0.884
C -0.368 0.581 -1.484
F -1.284 1.473 -1.939
F -0.235 -0.387 -2.410
H -1.768 1.636 0.378
H 0.389 -1.743 -0.260
H -0.272 -1.410 1.320
H 0.758 1.458 1.352
H 3.418 -0.558 1.231
H 0.583 1.097 -1.357

SMILES: N#C[C@@](O)(CB(O)O)C(F)F

19
C6H7NO5
N -2.373 0.531 1.676
C -2.020 -0.524 2.432
O -2.614 -0.851 3.449
C -0.840 -1.360 2.032
C 0.009 -1.364 0.992
C 0.072 -0.474 -0.182
O -0.608 0.493 -0.439
O 1.045 -0.901 -1.010
C 1.246 -0.090 -2.152
C 1.934 1.204 -1.780
O 2.341 1.488 -0.691
O 2.044 1.990 -2.864
H -3.160 1.068 1.988
H -1.860 0.775 0.843
H -0.683 -2.128 2.777
H 0.775 -2.127 0.983
H 0.305 0.134 -2.650
H 1.888 -0.656 -2.820
H 2.500 2.792 -2.583

SMILES: NC(=O)/C=C\C(=O)OCC(=O)O

22
C6H9NO4S2
C -2.157 2.858 -0.592
S -1.334 1.474 -1.399
C -0.506 0.724 0.027
C 0.629 1.620 0.498
O 0.539 2.666 1.082
N 1.817 1.030 0.092
C 1.677 -0.211 -0.477
O 2.564 -0.903 -0.910
C 0.194 -0.557 -0.434
S -0.098 -1.840 0.796
C 0.707 -3.256 0.132
O 0.583 -1.420 1.985
O -1.509 -2.075 0.823
H -2.856 2.495 0.159
H -2.707 3.374 -1.376
H -1.433 3.530 -0.142
H -1.225 0.562 0.829
H 2.716 1.458 0.244
H -0.153 -0.934 -1.394
H 0.202 -3.546 -0.785
H 1.752 -3.021 -0.043
H 0.596 -4.029 0.889

SMILES: CS[C@@H]1C(=O)NC(=O)[C@H]1S(C)(=O)=O